## Conformers, calculated (isolated molecules, atoms numbered as in the SMILES, hydrogens last, ±0.4 kJ/mol)

### COC(CS)(OC)B(O)O

conformer,shape,energy above the lowest (kJ/mol)
1,C1-O2-C3-C4 -61°; O2-C3-C4-S5 179°; C3-C4-S5-H16 -62°; O2-C3-O6-C7 67°; O2-C3-B8-O9 174°; hydrogen bond O10-H···O2 2.06 Å,0.00
2,C1-O2-C3-C4 -56°; O2-C3-C4-S5 -52°; C3-C4-S5-H16 -156°; O2-C3-O6-C7 67°; O2-C3-B8-O9 178°; hydrogen bond O10-H···O2 2.11 Å,0.72
3,C1-O2-C3-C4 60°; O2-C3-C4-S5 -176°; C3-C4-S5-H16 -125°; O2-C3-O6-C7 -67°; O2-C3-B8-O9 2°; hydrogen bond O9-H···O2 2.06 Å,6.64
4,C1-O2-C3-C4 -173°; O2-C3-C4-S5 -71°; C3-C4-S5-H16 -101°; O2-C3-O6-C7 -60°; O2-C3-B8-O9 -14°,37.47

### COC(CS)(OC)OC(F)(F)F

conformer,shape,energy above the lowest (kJ/mol)
1,C1-O2-C3-C4 52°; O2-C3-C4-S5 52°; C3-C4-S5-H18 56°; O2-C3-O6-C7 48°; O2-C3-O8-C9 171°,0.00
2,C1-O2-C3-C4 178°; O2-C3-C4-S5 -66°; C3-C4-S5-H18 60°; O2-C3-O6-C7 -63°; O2-C3-O8-C9 -162°,5.61
3,C1-O2-C3-C4 -57°; O2-C3-C4-S5 -45°; C3-C4-S5-H18 -62°; O2-C3-O6-C7 54°; O2-C3-O8-C9 175°,6.72
4,C1-O2-C3-C4 59°; O2-C3-C4-S5 58°; C3-C4-S5-H18 -70°; O2-C3-O6-C7 1°; O2-C3-O8-C9 -81°,9.26
5,C1-O2-C3-C4 180°; O2-C3-C4-S5 177°; C3-C4-S5-H18 -53°; O2-C3-O6-C7 -57°; O2-C3-O8-C9 65°,9.58

### COC(CS)(OC)[N+](=O)[O-]

conformer,shape,energy above the lowest (kJ/mol)
1,C1-O2-C3-C4 -176°; O2-C3-C4-S5 71°; C3-C4-S5-H16 -57°; O2-C3-O6-C7 -171°; O2-C3-N8-O9 72°,0.00
2,C1-O2-C3-C4 164°; O2-C3-C4-S5 58°; C3-C4-S5-H16 -59°; O2-C3-O6-C7 163°; O2-C3-N8-O9 11°,3.31
3,C1-O2-C3-C4 -63°; O2-C3-C4-S5 -57°; C3-C4-S5-H16 53°; O2-C3-O6-C7 57°; O2-C3-N8-O9 177°,4.61
4,C1-O2-C3-C4 54°; O2-C3-C4-S5 59°; C3-C4-S5-H16 -62°; O2-C3-O6-C7 41°; O2-C3-N8-O9 157°,5.02
5,C1-O2-C3-C4 -52°; O2-C3-C4-S5 -52°; C3-C4-S5-H16 -175°; O2-C3-O6-C7 -42°; O2-C3-N8-O9 -155°,7.20

### COC(CSC)(NC(C)=O)OC

conformer,shape,energy above the lowest (kJ/mol)
1,C1-O2-C3-C4 171°; O2-C3-C4-S5 39°; C3-C4-S5-C6 -86°; O2-C3-N7-C8 58°; C3-N7-C8-C9 -180°,0.00
2,C1-O2-C3-C4 60°; O2-C3-C4-S5 53°; C3-C4-S5-C6 145°; O2-C3-N7-C8 -148°; C3-N7-C8-C9 166°,4.28
3,C1-O2-C3-C4 59°; O2-C3-C4-S5 159°; C3-C4-S5-C6 71°; O2-C3-N7-C8 160°; C3-N7-C8-C9 170°,4.45
4,C1-O2-C3-C4 -54°; O2-C3-C4-S5 -55°; C3-C4-S5-C6 -178°; O2-C3-N7-C8 -176°; C3-N7-C8-C9 -1°,5.80
5,C1-O2-C3-C4 -179°; O2-C3-C4-S5 167°; C3-C4-S5-C6 76°; O2-C3-N7-C8 -64°; C3-N7-C8-C9 6°,6.26

### COC(CSC)(OC)C1CCC1

conformer,shape,energy above the lowest (kJ/mol)
1,C1-O2-C3-C4 -55°; O2-C3-C4-S5 -47°; C3-C4-S5-C6 179°; O2-C3-O7-C8 60°; O2-C3-C9-C10 60°,0.00
2,C1-O2-C3-C4 177°; O2-C3-C4-S5 -61°; C3-C4-S5-C6 -96°; O2-C3-O7-C8 -56°; O2-C3-C9-C10 179°,1.18
3,C1-O2-C3-C4 -174°; O2-C3-C4-S5 -41°; C3-C4-S5-C6 84°; O2-C3-O7-C8 61°; O2-C3-C9-C10 82°,1.34
4,C1-O2-C3-C4 180°; O2-C3-C4-S5 159°; C3-C4-S5-C6 178°; O2-C3-O7-C8 -55°; O2-C3-C9-C10 158°,3.31
5,C1-O2-C3-C4 -65°; O2-C3-C4-S5 -61°; C3-C4-S5-C6 75°; O2-C3-O7-C8 62°; O2-C3-C9-C10 -50°,4.74

### COC(CSC)(OC)c1cccs1

conformer,shape,energy above the lowest (kJ/mol)
1,C1-O2-C3-C4 179°; O2-C3-C4-S5 -174°; C3-C4-S5-C6 -175°; O2-C3-O7-C8 62°; O2-C3-C9-C10 130°,0.00
2,C1-O2-C3-C4 -56°; O2-C3-C4-S5 -170°; C3-C4-S5-C6 93°; O2-C3-O7-C8 54°; O2-C3-C9-C10 -155°,0.10
3,C1-O2-C3-C4 -176°; O2-C3-C4-S5 -61°; C3-C4-S5-C6 86°; O2-C3-O7-C8 -59°; O2-C3-C9-C10 41°,1.76
4,C1-O2-C3-C4 59°; O2-C3-C4-S5 -81°; C3-C4-S5-C6 -85°; O2-C3-O7-C8 -55°; O2-C3-C9-C10 168°,5.56
5,C1-O2-C3-C4 -56°; O2-C3-C4-S5 -168°; C3-C4-S5-C6 -164°; O2-C3-O7-C8 55°; O2-C3-C9-C10 -157°,9.12